Geometry (calculated, isolated molecules, Å, at the energy minimum)

NS(=O)(=O)[C@]1(OC(F)(F)F)CSCS1, C4H6F3NO3S3:

Rotational constants (GHz): 0.638, 0.503, 0.372

20
NS(=O)(=O)[C@]1(OC(F)(F)F)CSCS1
F -1.0934 1.8793 1.9147
C 0.4388 1.3835 -0.4435
H 0.7029 1.3822 -1.5004
S 1.2784 -1.1014 0.3842
S 1.9138 1.7337 0.5260
C -1.1362 0.5542 2.0443
N -1.4230 -2.1438 -1.2471
F -0.1243 0.1943 2.8185
H -0.3219 2.1367 -0.2667
C 2.5917 0.1214 0.1252
S -0.9007 -0.6548 -1.6100
F -2.2643 0.2370 2.6559
O -2.0433 0.1629 -1.8277
O 0.1341 -0.7846 -2.5780
C -0.0902 -0.0139 -0.0916
H 3.4038 -0.1104 0.8096
H 2.9401 0.0836 -0.9043
H -0.6829 -2.8143 -1.0984
H -2.1615 -2.1609 -0.5593
O -1.1619 -0.0846 0.8486

C#C[C@H]1C[C@]2(Cl)CS[C@]2(OC)C1, C9H11ClOS:

Rotational constants (GHz): 1.067, 0.572, 0.504

23
C#C[C@H]1C[C@]2(Cl)CS[C@]2(OC)C1
H -2.0713 -1.5893 -2.4867
C 1.8017 -0.1598 2.4623
H 1.6823 1.3681 0.3316
C -1.1307 -1.1084 -2.7498
O -0.1715 -1.2900 -1.7145
H -2.2611 1.6317 -1.0819
C 2.7613 -0.2428 3.1871
H -1.9280 1.8950 0.6511
H 0.2671 -2.1207 0.9127
H -1.3065 -0.0548 -2.9593
C -1.7426 1.2521 -0.2063
S -2.1261 -0.5116 0.0991
H 1.5616 -1.2842 0.0362
C -0.2646 0.9502 -0.4614
H 3.6034 -0.3195 3.8290
Cl 0.3605 1.7460 -1.9291
H 0.3899 2.1185 1.2703
C -0.3774 -0.6233 -0.5271
C 0.6542 -0.0548 1.5699
H -0.2598 -0.0848 2.1649
C 0.5873 -1.1610 0.5131
C 0.6739 1.2255 0.7164
H -0.7034 -1.5821 -3.6278

C#C[C@H]1C[C@@]2(Cl)CS[C@]2(OC)C1, C9H11ClOS:

Rotational constants (GHz): 1.084, 0.701, 0.504

23
C#C[C@H]1C[C@@]2(Cl)CS[C@]2(OC)C1
H -2.2935 0.9581 1.8263
Cl 2.8345 0.1331 0.8998
H -1.8869 -2.4850 -3.1598
C 1.1445 2.2119 0.8787
H -2.4823 -0.5780 0.9371
H 0.4188 2.8320 0.3623
H 0.9363 -1.7094 1.3503
H -3.0292 0.9409 0.2055
C 0.7071 -1.2295 -0.7998
C 0.0824 0.2421 0.9409
H 2.0622 2.7461 1.0963
H 2.0653 0.2544 -1.7420
C 0.1990 -1.2463 0.7030
O -1.0307 0.7219 0.2050
H 0.3545 0.7487 -1.6965
C 1.3030 0.8261 0.2363
H 1.5810 -1.8758 -0.8644
C 1.1506 0.2441 -1.1574
H -0.7448 -1.7751 0.7905
C -2.2738 0.4890 0.8406
S 0.3533 1.4032 2.3607
C -1.1479 -2.1279 -2.4869
C -0.3035 -1.7246 -1.7265